Calculated geometry (gas phase, Å, at the energy minimum)

30
C12H14O4
O -0.455 -2.593 -2.349
O -2.568 -1.911 -2.624
H -1.046 2.218 -3.273
H 0.287 2.545 -2.140
H -2.034 -1.017 -0.131
C 0.639 1.287 3.813
H -0.790 1.143 -0.494
C 0.676 -2.217 -1.553
C 0.098 -1.530 -0.321
H 2.469 2.267 3.255
H 0.556 1.793 4.763
C -1.533 -1.840 -2.032
C 0.852 -0.021 1.359
H 2.650 1.094 1.077
H 1.233 -3.120 -1.323
H -0.106 -2.269 0.457
C -0.322 0.368 3.422
H 1.293 -1.514 -2.108
C 1.823 0.903 1.746
H -2.109 0.827 -1.648
O -0.204 0.549 -2.385
C -0.083 1.855 -2.903
H 0.625 1.812 -3.725
O 1.052 -0.600 0.139
C -1.215 -0.941 -0.845
C -0.227 -0.291 2.195
C -1.119 0.497 -1.316
C 1.713 1.552 2.964
H -1.162 0.153 4.067
H -0.993 -0.998 1.914

Structure: COC[C@H]1C(=O)OC[C@H]1Oc1ccccc1

30
C12H14O4
H -3.002 -0.844 3.741
H -0.985 -0.121 -1.298
H -1.442 1.802 1.940
H 3.168 -0.541 -2.257
C 1.134 -0.374 -1.634
H -1.461 0.496 -3.618
C 1.058 0.910 2.272
C 1.190 -1.341 1.881
C 2.162 -0.311 -2.576
C 1.879 0.039 -3.885
H 0.355 0.609 -5.294
H 0.369 1.379 0.306
H -1.971 0.701 0.648
C -0.443 0.269 -3.333
C -2.869 -0.049 3.014
O 1.516 -0.743 -0.376
C -0.174 -0.082 -2.009
O 1.681 -0.228 2.639
H 2.035 -1.971 1.620
H -2.976 0.919 3.509
C 0.145 0.648 1.082
H 2.682 0.084 -4.607
H 0.471 -1.883 2.491
C 0.524 -0.763 0.640
H -3.634 -0.137 2.237
O 1.221 1.954 2.832
C -1.300 0.805 1.510
O -1.575 -0.193 2.467
H -0.329 -1.367 0.330
C 0.573 0.333 -4.273

Structure: COC[C@H]1C(=O)OC[C@@H]1Oc1ccccc1

32
C10H18N2OS
C 0.509 1.188 -1.409
N 1.061 3.597 -2.296
C 0.753 -1.092 0.743
H 3.068 2.204 0.131
H -0.890 -2.384 0.379
H 3.689 0.257 -1.322
N 2.939 0.938 -1.262
H 0.001 0.133 3.133
C -0.808 0.750 -2.070
S 1.509 -1.397 -0.882
C -1.658 -0.426 0.073
C -0.743 -1.396 0.829
H 1.809 0.044 -2.691
C 1.707 0.257 -1.624
C -1.527 -0.455 -1.459
H -2.525 -0.467 -1.901
H 0.356 1.301 -0.336
H -1.332 -0.397 4.145
H -2.683 -0.690 0.343
C 0.847 2.530 -1.905
H -1.044 -1.380 -1.765
H -1.477 1.611 -2.012
C -1.161 -1.511 2.302
C -1.027 -0.227 3.114
H -2.199 -1.851 2.337
H -1.512 0.593 0.444
H -0.563 -2.296 2.771
H -1.654 0.568 2.714
O 2.890 1.260 0.137
H 1.289 -1.759 1.419
H 1.001 -0.078 1.051
H -0.626 0.575 -3.132

Structure: CC[C@H]1CCC[C@H](C#N)[C@@H](NO)SC1

32
C10H18N2OS
H -0.633 -0.891 -1.639
H -0.904 -0.602 1.688
H -1.979 -2.503 -0.412
H 3.244 1.715 -1.066
H 1.740 2.785 0.679
H -4.528 -1.234 1.085
H 0.788 3.491 -0.611
H 0.315 1.151 -1.447
H 2.258 2.453 -2.323
C 0.529 1.363 -0.394
C -1.107 -2.056 0.069
H 1.748 -1.917 -0.017
H 2.324 0.427 0.351
C -0.515 -3.077 0.941
C -1.660 -0.928 0.976
H -0.652 1.768 1.379
S -2.185 0.524 0.025
H -2.496 -2.212 2.291
C 1.399 2.624 -0.348
H 1.834 -0.980 -1.491
C 1.273 0.163 0.224
H 0.028 -2.512 -1.672
H -1.198 2.607 -0.063
N -2.782 -1.372 1.794
N -0.043 -3.839 1.672
H 0.908 -0.011 1.238
O -3.809 -1.843 0.906
C -0.801 1.659 0.303
C 1.241 -1.134 -0.586
C -0.125 -1.641 -1.033
C 2.592 2.559 -1.291
H 3.194 3.464 -1.226

Structure: CC[C@H]1CCC[C@@H](C#N)[C@H](NO)SC1

23
C7H12ClNO2
C -2.474 -1.150 1.627
H 2.948 1.361 0.668
H 2.023 -0.998 0.349
H -1.405 1.506 -1.025
Cl 3.598 0.545 -1.424
H -3.200 -0.515 1.144
H -2.688 -1.410 2.652
O -0.822 0.088 0.322
C 1.349 1.966 -0.739
H 0.814 2.466 0.070
H 0.854 0.695 -2.402
C -1.057 -0.938 1.239
C 0.297 -0.164 -0.513
C -1.771 -2.165 0.753
O -0.853 1.586 -1.810
H 0.151 -1.125 -1.009
H 1.815 2.704 -1.382
H -0.286 -1.045 1.990
N 1.536 -0.126 0.227
H -2.051 -2.177 -0.290
C 2.339 0.986 -0.146
H -1.506 -3.120 1.178
C 0.389 1.029 -1.476

Structure: O[C@H]1C[C@H](Cl)N[C@H]1OC1CC1

18
C5H8O4S
S 0.274 -1.845 0.879
H 1.090 -0.987 -1.157
C -1.179 1.092 -0.851
H -1.833 1.303 -1.685
O -0.577 -2.778 0.197
C -1.439 0.052 -0.049
C -0.673 -0.356 1.163
H 2.144 -2.222 -0.414
O 0.908 1.872 0.051
H 0.586 3.660 -1.308
O 0.882 -2.204 2.125
H 0.017 0.403 1.519
C 1.543 -1.334 -0.233
O -0.187 3.102 -1.467
H -2.289 -0.571 -0.293
H 2.131 -0.551 0.236
H -1.349 -0.657 1.965
C -0.046 2.022 -0.676

Structure: CS(=O)(=O)C/C=C\C(=O)O